Vibrations (computed, isolated molecules, harmonic)

Br[C@H]1CCC[C@H](/C=N/[C@@H]2CCC[C@@H]3CNCO[C@H]32)c2ccccc21, C20H27BrN2O:

Harmonic vibrations (cm^-1): 17, 30, 35, 51, 76, 87, 96, 107, 126, 150, 188, 193, 233, 241, 265, 288, 306, 320, 335, 350, 362, 378, 387, 396, 421, 440, 459, 498, 506, 534, 546, 555, 594, 607, 620, 654, 686, 708, 740, 768, 779, 797, 803, 828, 848, 872, 885, 892, 896, 909, 925, 960, 966, 970, 979, 990, 1005, 1007, 1012, 1030, 1040, 1058, 1074, 1086, 1088, 1099, 1111, 1114, 1124, 1141, 1142, 1154, 1181, 1184, 1186, 1196, 1201, 1203, 1221, 1224, 1231, 1258, 1262, 1272, 1284, 1300, 1309, 1312, 1317, 1335, 1338, 1344, 1352, 1360, 1367, 1370, 1378, 1380, 1389, 1392, 1399, 1404, 1406, 1412, 1417, 1423, 1475, 1484, 1488, 1490, 1492, 1495, 1497, 1502, 1508, 1514, 1535, 1624, 1648, 1722, 2963, 2987, 3004, 3008, 3010, 3014, 3015, 3022, 3030, 3033, 3036, 3040, 3047, 3072, 3074, 3079, 3088, 3094, 3097, 3100, 3114, 3128, 3170, 3174, 3188, 3204, 3523
Zero-point energy: 12.109 eV
Entropy at 298.15 K (vibrations below 60 cm^-1 counted as 60): 632.1 J/(mol K)
Rotational constants (GHz): 0.381, 0.096, 0.084

Br[C@H]1CCCC[C@@H](/N=C/c2ncccn2)C1, C12H16BrN3:

Harmonic vibrations (cm^-1): 20, 32, 41, 82, 106, 119, 171, 192, 221, 242, 252, 278, 323, 369, 402, 424, 448, 470, 498, 543, 603, 639, 676, 718, 784, 810, 816, 831, 864, 870, 912, 925, 950, 983, 1003, 1004, 1009, 1012, 1034, 1055, 1080, 1093, 1100, 1118, 1146, 1154, 1183, 1213, 1217, 1232, 1249, 1269, 1284, 1312, 1320, 1326, 1348, 1370, 1376, 1379, 1393, 1399, 1406, 1411, 1461, 1472, 1485, 1490, 1496, 1500, 1511, 1607, 1618, 1708, 2966, 3018, 3029, 3036, 3039, 3047, 3052, 3070, 3079, 3084, 3087, 3098, 3109, 3175, 3180, 3221
Zero-point energy: 7.300 eV
Entropy at 298.15 K (vibrations below 60 cm^-1 counted as 60): 518.4 J/(mol K)
Rotational constants (GHz): 0.759, 0.152, 0.135

Br[C@H]1CCCN1, C4H8BrN:

Harmonic vibrations (cm^-1): 66, 135, 281, 294, 498, 634, 711, 783, 846, 916, 924, 950, 986, 1074, 1086, 1142, 1201, 1234, 1248, 1263, 1307, 1318, 1336, 1407, 1468, 1488, 1507, 1533, 3034, 3063, 3088, 3102, 3135, 3152, 3174, 3589
Zero-point energy: 3.284 eV
Entropy at 298.15 K (vibrations below 60 cm^-1 counted as 60): 341.6 J/(mol K)
Rotational constants (GHz): 4.627, 1.483, 1.404

Br[C@H]1CCc2cn(/C=C/CCC[C@@H]3CCCCN3)nc2C1, C17H26BrN3:

Harmonic vibrations (cm^-1): 15, 18, 22, 46, 64, 77, 96, 119, 132, 161, 173, 186, 198, 233, 243, 253, 258, 294, 329, 344, 357, 378, 415, 445, 457, 468, 484, 502, 553, 585, 634, 649, 674, 702, 741, 765, 779, 801, 815, 825, 834, 850, 874, 875, 888, 912, 932, 944, 946, 966, 990, 1002, 1020, 1030, 1052, 1064, 1076, 1076, 1078, 1114, 1126, 1137, 1154, 1160, 1165, 1177, 1179, 1190, 1198, 1205, 1228, 1249, 1259, 1279, 1284, 1289, 1301, 1305, 1312, 1324, 1329, 1340, 1348, 1356, 1360, 1369, 1374, 1383, 1388, 1389, 1397, 1403, 1422, 1426, 1462, 1474, 1483, 1484, 1488, 1489, 1493, 1497, 1500, 1503, 1508, 1511, 1521, 1618, 1734, 2890, 2931, 3014, 3017, 3020, 3024, 3027, 3028, 3038, 3045, 3047, 3049, 3063, 3074, 3079, 3082, 3082, 3082, 3088, 3090, 3109, 3115, 3181, 3194, 3255, 3536
Zero-point energy: 11.254 eV
Entropy at 298.15 K (vibrations below 60 cm^-1 counted as 60): 627.7 J/(mol K)
Rotational constants (GHz): 0.598, 0.051, 0.048

Br[C@H]1CCc2cncnc21, C7H7BrN2:

Harmonic vibrations (cm^-1): 83, 97, 185, 258, 304, 399, 404, 507, 566, 617, 624, 694, 769, 825, 882, 888, 919, 945, 1004, 1020, 1052, 1115, 1157, 1166, 1201, 1211, 1229, 1255, 1294, 1325, 1339, 1352, 1430, 1476, 1488, 1495, 1610, 1634, 3050, 3055, 3113, 3139, 3157, 3172, 3198
Zero-point energy: 3.577 eV
Entropy at 298.15 K (vibrations below 60 cm^-1 counted as 60): 380.1 J/(mol K)
Rotational constants (GHz): 1.885, 0.679, 0.565

Br[C@H]1CCc2nccnc21, C7H7BrN2:

Harmonic vibrations (cm^-1): 82, 99, 181, 267, 306, 420, 437, 508, 558, 608, 630, 684, 752, 821, 869, 876, 903, 926, 988, 1019, 1049, 1076, 1139, 1150, 1183, 1206, 1228, 1258, 1280, 1317, 1351, 1352, 1419, 1478, 1492, 1502, 1596, 1618, 3050, 3058, 3124, 3140, 3157, 3184, 3200
Zero-point energy: 3.567 eV
Entropy at 298.15 K (vibrations below 60 cm^-1 counted as 60): 379.6 J/(mol K)
Rotational constants (GHz): 1.890, 0.683, 0.568